Enthalpies of homolysis of CN(C)c1ccc(S)c(-c2ccccc2)c1 (computed, gas phase, 298.15 K, machine-learned potential, ±3 kJ/mol)

bond: radicals formed, enthalpy of homolysis (kJ/mol)
- C-C: CN(C)c1c[c]c(S)cc1 + [c]1ccccc1, 491
- C-H: CN(C)c1ccc(S)c(-c2[c]cccc2)c1 + [H], 472
- C-H: CN(C)c1ccc(S)c(-c2cc[c]cc2)c1 + [H], 472
- C-H: CN(C)c1ccc(S)c(-c2c[c]ccc2)c1 + [H], 470
- C-H: CN(C)c1c[c]c(S)c(-c2ccccc2)c1 + [H], 470
- C-H: CN(C)c1[c]cc(S)c(-c2ccccc2)c1 + [H], 466
- C-H: CN(C)c1[c]c(-c2ccccc2)c(S)cc1 + [H], 465
- C-N: C[N]C + Sc1cc[c]cc1-c1ccccc1, 397
- C-H: [CH2]N(C)c1ccc(S)c(-c2ccccc2)c1 + [H], 377
- C-S: CN(C)c1cc[c]c(-c2ccccc2)c1 + [SH], 366
- S-H: CN(C)c1ccc([S])c(-c2ccccc2)c1 + [H], 320
- C-N: [CH3] + C[N]c1ccc(S)c(-c2ccccc2)c1, 285